Calculated positions (Å), a molecule relaxed and distorted. Atoms in the order of the SMILES, hydrogens last

## O=C(O)[C@@H](CC(F)(F)F)c1ccco1

1.426 eV higher:
atom x y z
O1 -1.637 -1.833 -0.443
C2 -1.533 -0.956 0.433
O3 -2.516 -0.331 1.180
C4 -0.178 -0.104 0.512
C5 0.991 -1.054 0.633
C6 1.122 -1.834 1.888
F7 -0.010 -2.504 2.173
F8 1.418 -0.925 2.806
F9 2.137 -2.681 1.846
C10 -0.104 0.888 -0.617
C11 -0.659 0.979 -1.813
C12 0.031 2.180 -2.458
C13 0.757 2.681 -1.478
O14 0.755 1.993 -0.282
H15 -3.231 -0.875 1.001
H16 -0.226 0.467 1.503
H17 1.936 -0.502 0.460
H18 0.915 -1.801 -0.233
H19 -1.226 0.223 -2.269
H20 -0.303 2.453 -3.377
H21 1.402 3.531 -1.504

Relaxed:
atom x y z
O1 -1.646 -1.764 -0.395
C2 -1.489 -0.860 0.382
O3 -2.464 -0.379 1.168
C4 -0.191 -0.100 0.560
C5 1.005 -1.055 0.579
C6 1.134 -1.785 1.888
F7 0.015 -2.450 2.204
F8 1.384 -0.942 2.900
F9 2.131 -2.671 1.854
C10 -0.070 0.872 -0.569
C11 -0.568 0.917 -1.829
C12 -0.023 2.101 -2.428
C13 0.762 2.672 -1.486
O14 0.748 1.936 -0.340
H15 -3.256 -0.896 0.972
H16 -0.239 0.465 1.490
H17 1.927 -0.497 0.429
H18 0.900 -1.789 -0.217
H19 -1.228 0.195 -2.274
H20 -0.198 2.471 -3.422
H21 1.366 3.559 -1.464